Reaction enthalpies from bond strengths, calculated (isolated molecules, 298.15 K, bond dissociation enthalpies in kJ/mol, from a machine-learned potential, ±3 kJ/mol):

COc1ccc(CC(C)OC(=O)CCF)cc1 + [H][H] → CF + COc1ccc(CC(C)OC(C)=O)cc1: ΔH -33 kJ/mol
  broken: C-C in COc1ccc(CC(C)OC(=O)CCF)cc1 367, H-H in [H][H] 435
  formed: C-H in CF 423, C-H in COc1ccc(CC(C)OC(C)=O)cc1 412